**Effects of one substituent, calculated (gas phase, 298.15 K, machine-learned potential, ±1.9 kJ/mol)**

**Bond dissociation enthalpy**

{"substituent": "benzyl", "molecule": "CC(=O)NCC(N)CCc1ccccc1", "product": "CC(=O)NC[CH]CCc1ccccc1 + [NH2]", "bond_dissociation_enthalpy_kj_per_mol": 356}
{"substituent": "hydroxymethyl", "molecule": "CC(=O)NCC(N)CCO", "product": "CC(=O)NC[CH]CCO + [NH2]", "bond_dissociation_enthalpy_kj_per_mol": 362}
{"substituent": "isopropyl", "molecule": "CC(=O)NCC(N)CC(C)C", "product": "CC(=O)NC[CH]CC(C)C + [NH2]", "bond_dissociation_enthalpy_kj_per_mol": 367}
{"substituent": "methoxycarbonyl", "molecule": "COC(=O)CC(N)CNC(C)=O", "product": "COC(=O)C[CH]CNC(C)=O + [NH2]", "bond_dissociation_enthalpy_kj_per_mol": 369}
{"substituent": "H", "molecule": "CC(=O)NCC(C)N", "product": "C[CH]CNC(C)=O + [NH2]", "bond_dissociation_enthalpy_kj_per_mol": 369}
{"substituent": "fluoro", "molecule": "CC(=O)NCC(N)CF", "product": "CC(=O)NC[CH]CF + [NH2]", "bond_dissociation_enthalpy_kj_per_mol": 373}
{"substituent": "methoxy", "molecule": "COCC(N)CNC(C)=O", "product": "COC[CH]CNC(C)=O + [NH2]", "bond_dissociation_enthalpy_kj_per_mol": 373}
{"substituent": "amino", "molecule": "CC(=O)NCC(N)CN", "product": "CC(=O)NC[CH]CN + [NH2]", "bond_dissociation_enthalpy_kj_per_mol": 375}

{"substituent": "methylsulfonyl", "molecule": "CC(=O)NC(C)(C)CS(C)(=O)=O", "product": "C[C](CS(C)(=O)=O)NC(C)=O + [CH3]", "bond_dissociation_enthalpy_kj_per_mol": 342}
{"substituent": "methylthio", "molecule": "CSCC(C)(C)NC(C)=O", "product": "CSC[C](C)NC(C)=O + [CH3]", "bond_dissociation_enthalpy_kj_per_mol": 345}
{"substituent": "mercapto", "molecule": "CC(=O)NC(C)(C)CS", "product": "C[C](CS)NC(C)=O + [CH3]", "bond_dissociation_enthalpy_kj_per_mol": 347}
{"substituent": "carboxy", "molecule": "CC(=O)NC(C)(C)CC(=O)O", "product": "C[C](CC(=O)O)NC(C)=O + [CH3]", "bond_dissociation_enthalpy_kj_per_mol": 348}
{"substituent": "hydroxymethyl", "molecule": "CC(=O)NC(C)(C)CCO", "product": "C[C](CCO)NC(C)=O + [CH3]", "bond_dissociation_enthalpy_kj_per_mol": 352}
{"substituent": "methyl", "molecule": "CCC(C)(C)NC(C)=O", "product": "CC[C](C)NC(C)=O + [CH3]", "bond_dissociation_enthalpy_kj_per_mol": 353}
{"substituent": "H", "molecule": "CC(=O)NC(C)(C)C", "product": "C[C](C)NC(C)=O + [CH3]", "bond_dissociation_enthalpy_kj_per_mol": 355}
{"substituent": "cyano", "molecule": "CC(=O)NC(C)(C)CC#N", "product": "C[C](CC#N)NC(C)=O + [CH3]", "bond_dissociation_enthalpy_kj_per_mol": 362}

**Hydrogenation of the C=N bond with [H][H]**

{"substituent": "methylsulfinyl", "molecule": "CS(=O)CC=N", "product": "CS(=O)CCN", "reaction_enthalpy_kj_per_mol": -99}
{"substituent": "2-thienyl", "molecule": "N=CCc1cccs1", "product": "NCCc1cccs1", "reaction_enthalpy_kj_per_mol": -99}
{"substituent": "methylsulfonyl", "molecule": "CS(=O)(=O)CC=N", "product": "CS(=O)(=O)CCN", "reaction_enthalpy_kj_per_mol": -98}
{"substituent": "4-methoxyphenyl", "molecule": "COc1ccc(CC=N)cc1", "product": "COc1ccc(CCN)cc1", "reaction_enthalpy_kj_per_mol": -96}
{"substituent": "H", "molecule": "CC=N", "product": "CCN", "reaction_enthalpy_kj_per_mol": -93}
{"substituent": "hydroxymethyl", "molecule": "N=CCCO", "product": "NCCCO", "reaction_enthalpy_kj_per_mol": -92}
{"substituent": "aminomethyl", "molecule": "N=CCCN", "product": "NCCCN", "reaction_enthalpy_kj_per_mol": -91}
{"substituent": "dihydroxyboryl", "molecule": "N=CCB(O)O", "product": "NCCB(O)O", "reaction_enthalpy_kj_per_mol": -87}